# Electron affinities of radicals, calculated (isolated molecules, 298.15 K, ±2 kJ/mol)

| radical | anion | electron affinity (kJ/mol) |
| --- | --- | --- |
| COC(CSC)=NCC[NH] | COC(CSC)=NCC[NH-] | 116.4 |
| CO[CH]C(=O)OC | CO[CH-]C(=O)OC | 124.3 |